Calculated enthalpies of homolysis of CC(C)(C)C1CCN1 (gas phase, 298.15 K, from a machine-learned potential, ±0.02 eV):

{"bond": "C-C", "radicals_formed": "C[C](C)C (tert-butyl radical) + [CH]1CCN1", "enthalpy_of_homolysis_ev": 3.685}
{"bond": "C-C", "radicals_formed": "[CH3] (methyl radical) + C[C](C)C1CCN1", "enthalpy_of_homolysis_ev": 3.775}
{"bond": "C-H", "radicals_formed": "CC(C)(C)[C]1CCN1 + [H] (hydrogen atom)", "enthalpy_of_homolysis_ev": 4.046}
{"bond": "C-H", "radicals_formed": "CC(C)(C)C1C[CH]N1 + [H] (hydrogen atom)", "enthalpy_of_homolysis_ev": 4.078}
{"bond": "N-H", "radicals_formed": "CC(C)(C)C1CC[N]1 + [H] (hydrogen atom)", "enthalpy_of_homolysis_ev": 4.081}
{"bond": "C-H", "radicals_formed": "CC(C)(C)C1[CH]CN1 + [H] (hydrogen atom)", "enthalpy_of_homolysis_ev": 4.375}
{"bond": "C-H", "radicals_formed": "[CH2]C(C)(C)C1CCN1 + [H] (hydrogen atom)", "enthalpy_of_homolysis_ev": 4.411}